**Bond dissociation enthalpies, computed (gas phase, 298.15 K, from a machine-learned potential, ±0.02 eV)**

C#CC(C)(C)CC(=O)O:

bond	radicals formed	bond dissociation enthalpy (eV)
C-C	[C]#C + C[C](C)CC(=O)O	5.232
C-C	C#C[C](C)CC(=O)O + [CH3] (methyl radical)	3.327
C-C	C#C[C](C)C + [CH2]C(=O)O	3.101
C-C	C#CC([CH2])(C)C + O=[C]O	4.034
C-O	C#CC(C)(C)C[C]=O + [OH] (hydroxyl radical)	4.722
C-H	[C]#CC(C)(C)CC(=O)O + [H] (hydrogen atom)	5.776
C-H	C#CC([CH2])(C)CC(=O)O + [H] (hydrogen atom)	4.471
C-H	C#CC(C)(C)[CH]C(=O)O + [H] (hydrogen atom)	4.138
O-H	C#CC(C)(C)CC([O])=O + [H] (hydrogen atom)	4.745

NCC1CCC1=O:

bond	radicals formed	bond dissociation enthalpy (eV)
C-N	[NH2] (amino radical) + [CH2]C1CCC1=O	3.724
C-C	[CH2]N + O=C1[CH]CC1	3.351
N-H	[NH]CC1CCC1=O + [H] (hydrogen atom)	4.361
C-H	N[CH]C1CCC1=O + [H] (hydrogen atom)	3.950
C-H	NC[C]1CCC1=O + [H] (hydrogen atom)	3.960
C-H	NCC1[CH]CC1=O + [H] (hydrogen atom)	4.416
C-H	NCC1C[CH]C1=O + [H] (hydrogen atom)	4.064

NC1CN(S)CCO1:

bond	radicals formed	bond dissociation enthalpy (eV)
C-N	[NH2] (amino radical) + SN1C[CH]OCC1	3.949
N-S	NC1C[N]CCO1 + [SH] (sulfanyl radical)	2.716
N-H	[NH]C1CN(S)CCO1 + [H] (hydrogen atom)	4.470
C-H	N[C]1CN(S)CCO1 + [H] (hydrogen atom)	4.213
C-H	NC1[CH]N(S)CCO1 + [H] (hydrogen atom)	4.184
S-H	NC1CN([S])CCO1 + [H] (hydrogen atom)	3.078
C-H	NC1CN(S)[CH]CO1 + [H] (hydrogen atom)	4.194
C-H	NC1CN(S)C[CH]O1 + [H] (hydrogen atom)	4.322

ClCCCCC1CC1:

bond	radicals formed	bond dissociation enthalpy (eV)
C-Cl	[Cl] (chlorine atom) + [CH2]CCCC1CC1	3.691
C-C	[CH2]Cl + [CH2]CCC1CC1	3.844
C-C	[CH2]CCl + [CH2]CC1CC1	3.862
C-C	[CH2]CCCl + [CH2]C1CC1	3.756
C-C	[CH2]CCCCl + [CH]1CC1	4.256
C-H	Cl[CH]CCCC1CC1 + [H] (hydrogen atom)	4.223
C-H	ClC[CH]CCC1CC1 + [H] (hydrogen atom)	4.245
C-H	ClCC[CH]CC1CC1 + [H] (hydrogen atom)	4.301
C-H	ClCCC[CH]C1CC1 + [H] (hydrogen atom)	4.214
C-H	ClCCCC[C]1CC1 + [H] (hydrogen atom)	4.613
C-H	ClCCCCC1[CH]C1 + [H] (hydrogen atom)	4.716

CC(Br)c1cccs1:

bond	radicals formed	bond dissociation enthalpy (eV)
C-C	[CH3] (methyl radical) + Br[CH]c1cccs1	3.306
C-Br	C[CH]c1cccs1 + [Br] (bromine atom)	2.398
C-C	C[CH]Br + [c]1cccs1	4.598
C-H	[CH2]C(Br)c1cccs1 + [H] (hydrogen atom)	4.329
C-H	C[C](Br)c1cccs1 + [H] (hydrogen atom)	3.644
C-H	CC(Br)c1[c]ccs1 + [H] (hydrogen atom)	5.017
C-H	CC(Br)c1c[c]cs1 + [H] (hydrogen atom)	5.017
C-H	CC(Br)c1cc[c]s1 + [H] (hydrogen atom)	5.104

O=NOc1ccco1 (2-nitrosooxyfuran):

bond	radicals formed	bond dissociation enthalpy (eV)
N-O	[N]=O + [O]c1ccco1	-0.009
C-O	[O]N=O + [c]1ccco1	3.456
C-H	O=NOc1[c]cco1 + [H] (hydrogen atom)	5.249
C-H	O=NOc1c[c]co1 + [H] (hydrogen atom)	5.198
C-H	O=NOc1cc[c]o1 + [H] (hydrogen atom)	5.201